Calculated positions (Å), molecules relaxed and distorted. Atoms in the order of the SMILES, hydrogens last

CP(C)C[C@@](N)(O)CC(=O)O

396.0 kJ/mol higher:
atom x y z
C1 0.475 0.604 2.264
P2 -0.434 1.427 0.903
C3 -2.074 1.603 1.702
C4 -0.817 -0.004 -0.212
C5 0.126 -0.090 -1.412
N6 -0.300 -1.175 -2.277
O7 0.067 1.111 -2.167
C8 1.578 -0.353 -1.003
C9 1.587 -1.601 -0.454
O10 2.583 -1.631 0.750
O11 1.138 -2.695 -0.553
H12 -0.077 -0.256 2.646
H13 0.613 1.323 3.071
H14 1.457 0.268 1.934
H15 -2.438 0.651 2.089
H16 -2.795 2.001 0.989
H17 -1.991 2.309 2.528
H18 -1.823 0.168 -0.604
H19 -0.826 -0.946 0.343
H20 -1.292 -1.098 -2.463
H21 0.175 -1.082 -3.169
H22 0.184 1.848 -1.555
H23 1.964 0.492 -0.438
H24 2.173 -0.430 -1.916
H25 0.520 -2.435 -1.274

Relaxed:
atom x y z
C1 0.475 0.604 2.264
P2 -0.434 1.427 0.903
C3 -2.074 1.603 1.702
C4 -0.817 -0.004 -0.212
C5 0.126 -0.090 -1.412
N6 -0.300 -1.175 -2.277
O7 0.067 1.111 -2.167
C8 1.578 -0.353 -1.003
C9 1.816 -1.608 -0.176
O10 2.583 -1.631 0.750
O11 1.138 -2.695 -0.553
H12 -0.077 -0.256 2.646
H13 0.613 1.323 3.071
H14 1.457 0.268 1.934
H15 -2.438 0.651 2.089
H16 -2.795 2.001 0.989
H17 -1.991 2.309 2.528
H18 -1.823 0.168 -0.604
H19 -0.826 -0.946 0.343
H20 -1.292 -1.098 -2.463
H21 0.175 -1.082 -3.169
H22 0.184 1.848 -1.555
H23 1.964 0.492 -0.438
H24 2.173 -0.430 -1.916
H25 0.520 -2.435 -1.274

C/N=C(/CO)C1CC1

Relaxed:
atom x y z
C1 0.815 -1.238 2.003
N2 0.180 -1.522 0.727
C3 -0.189 -0.559 -0.020
C4 -0.835 -0.955 -1.328
O5 -0.763 -2.334 -1.542
C6 -0.034 0.880 0.294
C7 -0.677 1.941 -0.564
C8 0.802 1.745 -0.631
H9 1.227 -2.160 2.403
H10 0.089 -0.854 2.722
H11 1.623 -0.509 1.908
H12 -1.879 -0.622 -1.306
H13 -0.347 -0.426 -2.154
H14 -0.395 -2.686 -0.714
H15 0.049 1.115 1.345
H16 -1.264 1.622 -1.411
H17 -1.052 2.814 -0.054
H18 1.207 1.269 -1.510
H19 1.444 2.479 -0.168

19.6 kJ/mol higher:
atom x y z
C1 0.821 -1.257 2.019
N2 0.165 -1.519 0.730
C3 -0.180 -0.558 -0.020
C4 -0.844 -0.945 -1.345
O5 -0.758 -2.327 -1.552
C6 -0.053 0.883 0.325
C7 -0.680 1.966 -0.553
C8 0.799 1.759 -0.634
H9 1.197 -2.176 2.437
H10 0.066 -0.881 2.705
H11 1.619 -0.514 1.913
H12 -1.868 -0.622 -1.316
H13 -0.326 -0.450 -2.138
H14 -0.404 -2.673 -0.732
H15 0.055 1.119 1.311
H16 -1.260 1.618 -1.416
H17 -1.035 2.840 -0.057
H18 1.226 1.263 -1.519
H19 1.475 2.531 -0.177

C[C@@H]1CC[C@H](c2ccccc2)C1=O

Relaxed:
atom x y z
C1 0.103 -1.811 -2.560
C2 0.542 -0.396 -2.233
C3 1.751 -0.253 -1.311
C4 1.579 1.140 -0.690
C5 0.079 1.256 -0.410
C6 -0.393 0.718 0.927
C7 -1.732 0.907 1.284
C8 -2.221 0.419 2.487
C9 -1.383 -0.272 3.356
C10 -0.054 -0.468 3.010
C11 0.437 0.023 1.802
C12 -0.547 0.408 -1.531
O13 -1.719 0.385 -1.812
H14 -0.106 -2.363 -1.644
H15 -0.803 -1.800 -3.163
H16 0.883 -2.341 -3.107
H17 0.741 0.150 -3.163
H18 2.698 -0.365 -1.837
H19 1.707 -1.022 -0.538
H20 1.860 1.896 -1.425
H21 2.193 1.302 0.193
H22 -0.291 2.276 -0.516
H23 -2.389 1.431 0.605
H24 -3.258 0.578 2.747
H25 -1.762 -0.651 4.295
H26 0.608 -1.003 3.677
H27 1.477 -0.141 1.557

1105.6 kJ/mol higher:
atom x y z
C1 0.209 -1.769 -2.656
C2 0.672 -0.366 -2.266
C3 1.632 -0.236 -1.295
C4 1.630 1.085 -0.721
C5 0.104 1.223 -0.469
C6 -0.490 0.684 1.047
C7 -1.648 0.928 1.278
C8 -2.293 0.267 2.628
C9 -1.388 -0.379 3.391
C10 -0.005 -0.295 2.765
C11 0.501 0.029 1.876
C12 -0.608 0.228 -1.397
O13 -1.845 0.247 -1.690
H14 -0.180 -2.343 -1.675
H15 -0.844 -1.980 -3.187
H16 0.879 -2.277 -3.123
H17 0.668 0.196 -3.042
H18 2.784 -0.439 -1.877
H19 1.713 -1.129 -0.511
H20 1.884 1.849 -1.495
H21 2.206 1.156 0.241
H22 -0.330 2.222 -0.456
H23 -2.394 1.459 0.636
H24 -3.228 0.581 2.752
H25 -1.697 -0.537 4.324
H26 0.564 -0.985 3.733
H27 1.425 -0.099 1.497

CC(C)(C)C[SiH2]Cl

402.7 kJ/mol higher:
atom x y z
C1 1.255 0.848 -0.529
C2 0.070 0.466 0.306
C3 -0.409 1.912 0.608
C4 0.563 -0.343 1.522
C5 -0.880 -0.266 -0.587
Si6 -0.663 -2.101 -1.152
Cl7 -2.242 -2.692 -2.423
H8 1.789 -0.325 -0.725
H9 1.291 1.169 -1.543
H10 1.992 1.227 0.018
H11 -1.242 1.677 1.333
H12 -0.743 2.357 -0.180
H13 0.324 2.376 1.329
H14 -0.695 -0.580 1.987
H15 1.225 0.239 2.159
H16 1.204 -1.354 1.336
H17 -1.953 -0.522 -0.175
H18 -1.261 0.377 -1.442
H19 -0.115 -2.996 0.065
H20 0.507 -1.948 -2.103

Relaxed:
atom x y z
C1 1.384 0.692 -0.539
C2 0.117 0.466 0.283
C3 -0.451 1.822 0.701
C4 0.457 -0.337 1.537
C5 -0.946 -0.269 -0.555
Si6 -0.547 -1.963 -1.220
Cl7 -2.194 -2.606 -2.270
H8 1.862 -0.251 -0.809
H9 1.161 1.233 -1.460
H10 2.106 1.278 0.030
H11 -1.357 1.695 1.297
H12 -0.703 2.423 -0.174
H13 0.274 2.377 1.298
H14 -0.440 -0.541 2.124
H15 1.153 0.219 2.166
H16 0.922 -1.292 1.291
H17 -1.863 -0.378 0.035
H18 -1.218 0.347 -1.419
H19 -0.301 -2.954 -0.160
H20 0.588 -1.963 -2.157